**Computed geometry and vibrations (isolated molecules, Å, at the energy minimum)**

O=C(O)C(=S)CCCl, C4H5ClO2S:

13
C4H5ClO2S
C -1.175 0.749 0.835
H -0.753 -0.643 -1.592
C 0.267 0.264 0.810
H 1.980 0.097 -0.428
C 0.315 -0.783 -1.472
H -1.158 0.349 2.659
O -1.707 1.159 -0.163
S 1.001 -0.222 2.169
H 0.802 -0.739 -2.441
H 0.739 1.238 -1.005
O -1.794 0.699 2.009
Cl 0.571 -2.433 -0.841
C 0.912 0.265 -0.541

Frequencies (harmonic, cm-1): 39, 72, 87, 195, 284, 302, 353, 465, 491, 549, 684, 691, 740, 768, 913, 924, 1022, 1088, 1196, 1211, 1250, 1285, 1335, 1374, 1404, 1465, 1497, 1806, 3055, 3110, 3134, 3180, 3594
Zero-point energy: 56.6 kcal/mol
Entropy at 298.15 K (vibrations below 60 cm^-1 counted as 60): 389.1 J/(mol K)
Rotational constants (GHz): 1.885, 1.032, 0.813

O=C(O)C(=S)C[SiH3], C3H6O2SSi:

13
C3H6O2SSi
H -0.483 -0.168 1.981
O 1.015 -1.494 -1.245
H -3.044 -0.678 0.465
H -2.142 1.563 0.333
H -0.279 -1.503 0.794
C 0.834 0.248 0.372
C -0.352 -0.425 0.932
H -1.709 -0.012 -1.442
O 2.502 0.151 -1.386
C 1.457 -0.455 -0.834
Si -1.910 0.144 0.008
S 1.449 1.659 0.903
H 2.661 0.969 -0.881

Frequencies (harmonic, cm-1): 63, 66, 105, 135, 284, 350, 419, 475, 512, 544, 639, 683, 709, 762, 806, 845, 929, 960, 967, 1017, 1141, 1184, 1244, 1298, 1404, 1446, 1812, 2263, 2273, 2283, 3070, 3144, 3575
Zero-point energy: 53.5 kcal/mol
Entropy at 298.15 K (vibrations below 60 cm^-1 counted as 60): 386.0 J/(mol K)
Rotational constants (GHz): 2.230, 1.417, 0.973

O=C(O)C(=S)Cc1ccc(Cl)cc1, C9H7ClO2S:

20
C9H7ClO2S
C 0.241 1.644 -1.788
C -1.817 0.374 -1.790
Cl -1.160 1.615 -4.094
C -0.466 0.488 0.214
H -1.189 0.012 2.178
H 0.402 0.810 2.147
O 2.544 -0.189 1.450
H 1.340 1.632 0.053
C -0.239 0.081 1.656
H 0.948 2.269 -2.313
C 0.433 -1.260 1.691
O 2.545 -2.409 1.382
H -2.694 0.027 -2.316
C 0.452 1.291 -0.460
C -0.893 1.181 -2.441
H 1.861 -3.096 1.473
C 1.944 -1.230 1.492
H -2.310 -0.600 0.050
S -0.348 -2.669 1.880
C -1.595 0.030 -0.464

Frequencies (harmonic, cm-1): 26, 44, 56, 81, 132, 195, 272, 312, 316, 354, 398, 415, 447, 479, 503, 586, 642, 653, 683, 725, 744, 790, 826, 842, 860, 904, 967, 986, 1037, 1060, 1120, 1126, 1185, 1199, 1216, 1246, 1286, 1311, 1320, 1344, 1400, 1440, 1476, 1530, 1622, 1643, 1808, 3080, 3142, 3178, 3199, 3213, 3216, 3600
Zero-point energy: 89.0 kcal/mol
Entropy at 298.15 K (vibrations below 60 cm^-1 counted as 60): 460.1 J/(mol K)
Rotational constants (GHz): 1.276, 0.300, 0.273